Acidities of CC(=O)OCC(=O)NC[N+](=O)[O-], computed (isolated molecules, 298.15 K, from a machine-learned potential, ±0.5 kcal/mol)

ion formed	atom	deprotonation enthalpy (kcal/mol)
CC(=O)OCC(=O)[N-]C[N+](=O)[O-]	N	338.0
CC(=O)OCC(=O)N[CH-][N+](=O)[O-]	C	340.5
[CH2-]C(=O)OCC(=O)NC[N+](=O)[O-]	C	349.2
CC(=O)O[CH-]C(=O)NC[N+](=O)[O-]	C	356.8